Conformers (computed, gas phase, atoms numbered as in the SMILES, hydrogens last, ±0.4 kJ/mol):

**N#C[C@H]1CC[C@@H]([C@@H]2CO2)CC1**

conformer,shape,relative energy (kJ/mol)
1,C5-C6-C7-C8 -93°; C2 on C3 axial; C7 on C6 equatorial,0.00
2,C5-C6-C7-C8 26°; C2 on C3 axial; C7 on C6 equatorial,3.18
3,C5-C6-C7-C8 143°; C2 on C3 axial; C7 on C6 equatorial,5.77
4,C5-C6-C7-C8 144°,27.18
5,C5-C6-C7-C8 146°,27.29

**N#C[C@H]1CC[C@H]([C@@H]2CO2)CC1**

conformer,shape,relative energy (kJ/mol)
1,C5-C6-C7-C8 142°; C2 on C3 equatorial; C7 on C6 equatorial,0.00
2,C5-C6-C7-C8 18°; C2 on C3 equatorial; C7 on C6 equatorial,2.44
3,C5-C6-C7-C8 141°; C2 on C3 axial; C7 on C6 axial,5.87
4,C5-C6-C7-C8 25°; C2 on C3 axial; C7 on C6 axial,6.31
5,C5-C6-C7-C8 -121°; C2 on C3 axial; C7 on C6 axial,12.03

**CC(C)c1c[nH]c(Br)n1**

conformer,shape,relative energy (kJ/mol)
1,C1-C2-C4-C5 119°,0.00
2,C1-C2-C4-C5 63°,6.15

18
CC(C)c1c[nH]c(Br)n1 conformer 1, 0.00 kJ/mol
C -1.1359 -1.4654 0.9561
C -0.9165 0.0083 0.6209
C -0.4975 0.7880 1.8652
C 0.1050 0.1552 -0.4606
C -0.0283 0.7044 -1.7045
N 1.2124 0.5893 -2.2999
C 2.0135 -0.0150 -1.3916
Br 3.7990 -0.3714 -1.7807
N 1.4036 -0.2954 -0.2777
H -0.2032 -1.9082 1.3037
H -1.4703 -2.0220 0.0815
H -1.8839 -1.5722 1.7415
H -1.8516 0.4268 0.2395
H -1.2431 0.6818 2.6530
H 0.4540 0.4083 2.2362
H -0.3765 1.8476 1.6436
H -0.8650 1.1520 -2.2083
H 1.4844 0.8878 -3.2179

18
CC(C)c1c[nH]c(Br)n1 conformer 2, 6.15 kJ/mol
C 0.7103 -0.6984 1.8251
C -0.4218 -0.0452 1.0349
C -1.5941 -1.0106 0.8725
C 0.0583 0.4587 -0.2914
C 0.5754 -0.2454 -1.3457
N 0.8580 0.6916 -2.3180
C 0.5027 1.8922 -1.8061
Br 0.7153 3.4551 -2.7939
N 0.0195 1.8083 -0.5997
H 0.3616 -1.0094 2.8100
H 1.0785 -1.5839 1.3044
H 1.5453 -0.0117 1.9547
H -0.7657 0.8354 1.5789
H -1.9664 -1.3297 1.8461
H -2.4124 -0.5461 0.3246
H -1.2832 -1.9014 0.3243
H 0.7639 -1.2927 -1.4952
H 1.2548 0.5331 -3.2255